Conformers, calculated (gas phase, atoms numbered as in the SMILES, hydrogens last, machine-learned potential, ±0.004 eV)

C[C@H]1CCN[C@H]2NCCC[C@@H](C(F)F)[C@H]21:

conformer	shape	energy above the lowest (eV)
1	C10-C11-C12-F13 -33°; C1 on C2 equatorial; N7 on C6 equatorial; C11 on C15 axial	0.000
2	C10-C11-C12-F13 -175°; C1 on C2 axial; N7 on C6 axial; C11 on C15 equatorial	0.040
3	C10-C11-C12-F13 -67°; C1 on C2 axial; N7 on C6 axial; C11 on C15 equatorial	0.088
4	C10-C11-C12-F13 -159°; C1 on C2 equatorial; N7 on C6 equatorial; C11 on C15 axial	0.226
5	C10-C11-C12-F13 -172°	0.230

C[C@H]1CCN[C@@H]2NCCC[C@H](C(F)F)[C@H]21:

conformer	shape	energy above the lowest (eV)
1	C10-C11-C12-F13 166°; C1 on C2 axial; N7 on C6 equatorial; C11 on C15 equatorial	0.000
2	C10-C11-C12-F13 50°; C1 on C2 axial; N7 on C6 equatorial; C11 on C15 equatorial	0.030
3	C10-C11-C12-F13 55°	0.084
4	C10-C11-C12-F13 -83°	0.108
5	C10-C11-C12-F13 156°	0.137

C[C@H]1CCN[C@@H]2NCCC[C@@H](C(F)F)[C@H]21:

conformer	shape	energy above the lowest (eV)
1	C10-C11-C12-F13 -175°; C1 on C2 axial; N7 on C6 equatorial; C11 on C15 equatorial	0.000
2	C10-C11-C12-F13 60°; C1 on C2 axial; N7 on C6 equatorial; C11 on C15 equatorial	0.038
3	C10-C11-C12-F13 -59°; C1 on C2 axial; N7 on C6 equatorial; C11 on C15 equatorial	0.178
4	C10-C11-C12-F13 180°; C1 on C2 axial; N7 on C6 equatorial; C11 on C15 equatorial	0.204
5	C10-C11-C12-F13 -180°	0.299

C[C@H]1CCNC[C@H](C(N)=O)C1:

conformer	shape	energy above the lowest (eV)
1	C6-C7-C8-N9 -22°; C7-C8-N9-H24 -172°; hydrogen bond N9-H···N5 2.11 Å	0.000
2	C6-C7-C8-N9 -38°; C7-C8-N9-H24 -178°; hydrogen bond N9-H···N5 2.00 Å	0.048
3	C6-C7-C8-N9 138°; C7-C8-N9-H24 7°	0.081
4	C6-C7-C8-N9 166°; C7-C8-N9-H24 -176°	0.129
5	C6-C7-C8-N9 -112°; C7-C8-N9-H24 -3°	0.133